Enthalpies of isomers (calculated, gas phase, 298.15 K)

C7H5F3N2O (±2 kJ/mol)

isomer: enthalpy above the lowest of these (kJ/mol)
CC(=O)c1cnc(C(F)(F)F)cn1: 72
NC(=O)c1cccnc1C(F)(F)F: 0

C10H11NO4 (±1 kJ/mol)

O=C(O)[C@H](N[C@@H]1CO1)Oc1ccccc1: 4
O=C(O)[C@H](N[C@H]1CO1)Oc1ccccc1: 0

C7H17NO2SSi (±0.9 kJ/mol)

C/N=C(\CS(C)(=O)=O)[Si](C)(C)C: 8
C/N=C(/CS(C)(=O)=O)[Si](C)(C)C: 0

C12H12N4O3S (±4 kJ/mol)

COC(=O)/C(=C/CCc1cncs1)c1[nH]nnc1C=O: 65
C=CNC(=O)c1ccc(C(=O)C[C@H](N)c2cnsn2)o1: 5
CNc1nc(S(=O)(=O)c2cccnc2)cnc1C(C)=O: 0